Computed isomers (isolated molecules, 298.15 K):

C11H14F3NO2S (±0.8 kcal/mol)

isomer: ΔH relative to the lowest isomer listed (kcal/mol)
O[C@H]1C[C@H]2C[C@]21/N=C/[C@@H]1CC[C@@](O)(C(F)(F)F)S1: 45.4
CC(C)CNS(=O)(=O)c1cccc(C(F)(F)F)c1: 1.1
CS(=O)(=O)[C@H](CN)Cc1ccc(C(F)(F)F)cc1: 0.8
CC(C)c1cccc(S(=O)(=O)NCC(F)(F)F)c1: 0.0

C6H11NO3 (±0.2 kcal/mol)

C/N=C(/CC(=O)OC)OC: 3.8
C/N=C(\CC(=O)OC)OC: 0.0

C14H21NO5S2 (±0.9 kcal/mol)

CSc1cccn1[C@H](CCO)[C@@H](O)S(=O)(=O)[C@H]1C[C@@H]2CO[C@@H]21: 30.9
C[C@]1(C(=O)OCC(=O)C2CCCC2)C[C@H](S)S[C@H]([N+](=O)[O-])C1: 14.5
C#C[C@]1(O[C@@H](C)C(=O)OCSC)C[C@H](SC)NC[C@@H]1C(=O)O: 0.0